## Tautomeric equilibria (computed, isolated molecules, 298.15 K, ±1.2 to 3 kJ/mol)

tautomer A,tautomer B,ΔH (A to B) (kJ/mol),ΔG (A to B) (kJ/mol)
Sc1ccc(Br)nc1,S=C1C=CC(Br)=NC1,97.5,98.2
CC(=O)Nc1cc(N)c(C#N)o1,CC(O)=NC1=CC(=N)C(C#N)O1,82.1,85.3
CC(=O)Nc1cc(N)c(C#N)o1,C=C(O)N=C1CC(=N)C(C#N)O1,148.5,152.4
CC(=O)Nc1cc(N)c(C#N)o1,C=C(O)Nc1cc(N)c(C#N)o1,100.3,102.4
CC(=O)Nc1cc(N)c(C#N)o1,CC(=O)N=C1CC(=N)C(C#N)O1,75.3,76.6
CC(=O)NC1CC(Cc2ccccc2)CO1,CC(O)=NC1CC(Cc2ccccc2)CO1,38.0,42.5
CC(=O)NC1CC(Cc2ccccc2)CO1,C=C(O)NC1CC(Cc2ccccc2)CO1,98.3,104.9
CC(=O)c1cccc(CCCl)c1,C=C(O)c1cccc(CCCl)c1,50.8,52.2
COC(N)C(=O)NCC(N)=O,COC(N)C(=O)NCC(=N)O,48.5,51.0
COC(N)C(=O)NCC(N)=O,COC(N)C(=O)NC=C(N)O,82.4,84.3
COC(N)C(=O)NCC(N)=O,COC(N)=C(O)NC=C(N)O,201.9,200.7
COC(N)C(=O)NCC(N)=O,COC(N)C(O)=NC=C(N)O,127.6,129.8
O=C(O)CC1C=N1,OC(O)=CC1C=N1,84.6,87.2
CC(C)(C)c1ccc2nc(O)[nH]c2c1,CC(C)(C)c1ccc2[nH]c(O)nc2c1,0.2,0.2
CC(C)(C)c1ccc2nc(O)[nH]c2c1,CC(C)(C)c1ccc2[nH]c(=O)[nH]c2c1,-47.8,-48.8
N#CCC=CN,N#CCCC=N,-8.6,-8.0